## Computed acidities (isolated molecules, 298.15 K, ±2 kJ/mol)

### CSCC(N)CC(F)(F)F

ion formed	atom	deprotonation enthalpy (kJ/mol)
CSCC([NH-])CC(F)(F)F	N	1590

### CSCC(N)CCN

ion formed	atom	deprotonation enthalpy (kJ/mol)
CSCC([NH-])CCN	N	1603
CSCC(N)CC[NH-]	N	1618

### CSCC(N)CCO

ion formed	atom	deprotonation enthalpy (kJ/mol)
CSCC(N)CC[O-]	O	1538
CSCC([NH-])CCO	N	1562

### CSCC(N)CCc1ccccc1

ion formed	atom	deprotonation enthalpy (kJ/mol)
CSCC([NH-])CCc1ccccc1	N	1601